Bond dissociation enthalpy by substituent (computed, gas phase, 298.15 K, ±0.02 eV)

substituent     molecule             product                      bond dissociation enthalpy (eV)
methoxy         COc1nccc(Cl)n1       COc1n[c]cc(Cl)n1 + [H]       4.652
methoxymethyl   COCc1nccc(Cl)n1      COCc1n[c]cc(Cl)n1 + [H]      4.653
methylthio      CSc1nccc(Cl)n1       CSc1n[c]cc(Cl)n1 + [H]       4.654
carbamoyl       NC(=O)c1nccc(Cl)n1   NC(=O)c1n[c]cc(Cl)n1 + [H]   4.664
H               Clc1ccncn1           Clc1c[c]ncn1 + [H]           4.668
acetamido       CC(=O)Nc1nccc(Cl)n1  CC(=O)Nc1n[c]cc(Cl)n1 + [H]  4.671
dihydroxyboryl  OB(O)c1nccc(Cl)n1    OB(O)c1n[c]cc(Cl)n1 + [H]    4.673
carboxy         O=C(O)c1nccc(Cl)n1   O=C(O)c1n[c]cc(Cl)n1 + [H]   4.702
acetoxy         CC(=O)Oc1nccc(Cl)n1  CC(=O)Oc1n[c]cc(Cl)n1 + [H]  4.704
cyano           N#Cc1nccc(Cl)n1      N#Cc1n[c]cc(Cl)n1 + [H]      4.721